Calculated tautomeric equilibria (gas phase, 298.15 K, ±0.016 to 0.04 eV)

{"tautomer_a": "O=[N+]([O-])C=C(O)c1cccc([N+](=O)[O-])c1", "tautomer_b": "O=C(C[N+](=O)[O-])c1cccc([N+](=O)[O-])c1", "delta_h_a_to_b_ev": 0.046, "delta_g_a_to_b_ev": 0.000, "b_at_equilibrium": 50}
{"tautomer_a": "O=C(C=[N+]([O-])O)c1cccc([N+](=O)[O-])c1", "tautomer_b": "O=C(C[N+](=O)[O-])c1cccc([N+](=O)[O-])c1", "delta_h_a_to_b_ev": -0.104, "delta_g_a_to_b_ev": -0.155, "b_at_equilibrium": ">99"}
{"tautomer_a": "O=[N+]([O-])c1cccc(C(O)=C=[N+]([O-])O)c1", "tautomer_b": "O=C(C[N+](=O)[O-])c1cccc([N+](=O)[O-])c1", "delta_h_a_to_b_ev": -1.891, "delta_g_a_to_b_ev": -1.878, "b_at_equilibrium": ">99"}
{"tautomer_a": "N=C(CC(=O)O)C(O)NCC(F)F", "tautomer_b": "NC(CC(=O)O)C(=O)NCC(F)F", "delta_h_a_to_b_ev": -1.045, "delta_g_a_to_b_ev": -1.066, "b_at_equilibrium": ">99"}
{"tautomer_a": "NC(CC(=O)O)=C(O)NCC(F)F", "tautomer_b": "NC(CC(=O)O)C(=O)NCC(F)F", "delta_h_a_to_b_ev": -0.955, "delta_g_a_to_b_ev": -0.960, "b_at_equilibrium": ">99"}
{"tautomer_a": "N=C(C=C(O)O)C(O)NCC(F)F", "tautomer_b": "NC(CC(=O)O)C(=O)NCC(F)F", "delta_h_a_to_b_ev": -1.392, "delta_g_a_to_b_ev": -1.462, "b_at_equilibrium": ">99"}
{"tautomer_a": "NC(CC(=O)O)C(O)=NCC(F)F", "tautomer_b": "NC(CC(=O)O)C(=O)NCC(F)F", "delta_h_a_to_b_ev": -0.550, "delta_g_a_to_b_ev": -0.585, "b_at_equilibrium": ">99"}
{"tautomer_a": "CSC1=CSCC1=S", "tautomer_b": "CSc1cscc1S", "delta_h_a_to_b_ev": -0.460, "delta_g_a_to_b_ev": -0.453, "b_at_equilibrium": ">99"}
{"tautomer_a": "N=C(O)C1COCO1", "tautomer_b": "NC(=O)C1COCO1", "delta_h_a_to_b_ev": -0.553, "delta_g_a_to_b_ev": -0.566, "b_at_equilibrium": ">99"}
{"tautomer_a": "NC(O)=C1COCO1", "tautomer_b": "NC(=O)C1COCO1", "delta_h_a_to_b_ev": -1.140, "delta_g_a_to_b_ev": -1.129, "b_at_equilibrium": ">99"}
{"tautomer_a": "COC(=O)C1N=c2ccc([N+](=O)[O-])cc2=N1", "tautomer_b": "COC(=O)c1nc2ccc([N+](=O)[O-])cc2[nH]1", "delta_h_a_to_b_ev": -1.634, "delta_g_a_to_b_ev": -1.618, "b_at_equilibrium": ">99"}
{"tautomer_a": "COC(=O)c1nc2cc([N+](=O)[O-])ccc2[nH]1", "tautomer_b": "COC(=O)c1nc2ccc([N+](=O)[O-])cc2[nH]1", "delta_h_a_to_b_ev": 0.006, "delta_g_a_to_b_ev": 0.010, "b_at_equilibrium": 40}
{"tautomer_a": "COC(O)=C1N=c2ccc([N+](=O)[O-])cc2=N1", "tautomer_b": "COC(=O)c1nc2ccc([N+](=O)[O-])cc2[nH]1", "delta_h_a_to_b_ev": -1.180, "delta_g_a_to_b_ev": -1.201, "b_at_equilibrium": ">99"}
{"tautomer_a": "NOC(=O)C=C(O)O", "tautomer_b": "NOC(=O)CC(=O)O", "delta_h_a_to_b_ev": -0.329, "delta_g_a_to_b_ev": -0.379, "b_at_equilibrium": ">99"}
{"tautomer_a": "NOC(O)=CC(=O)O", "tautomer_b": "NOC(=O)CC(=O)O", "delta_h_a_to_b_ev": -0.369, "delta_g_a_to_b_ev": -0.427, "b_at_equilibrium": ">99"}
{"tautomer_a": "O=C1CNc2cc([N+](=O)[O-])ccc21", "tautomer_b": "O=[N+]([O-])c1ccc2c(O)c[nH]c2c1", "delta_h_a_to_b_ev": 0.029, "delta_g_a_to_b_ev": 0.014, "b_at_equilibrium": 37}
{"tautomer_a": "O=[N+]([O-])c1ccc2c(c1)=NCC=2O", "tautomer_b": "O=[N+]([O-])c1ccc2c(O)c[nH]c2c1", "delta_h_a_to_b_ev": -1.021, "delta_g_a_to_b_ev": -1.035, "b_at_equilibrium": ">99"}
{"tautomer_a": "CC1CCC2(C(F)F)c3n[nH]cc3C2(C#Cc2ncccn2)C1", "tautomer_b": "CC1CCC2(C(F)F)c3[nH]ncc3C2(C#Cc2ncccn2)C1", "delta_h_a_to_b_ev": 0.001, "delta_g_a_to_b_ev": -0.005, "b_at_equilibrium": 55}